Computed electron affinities of radicals (isolated molecules, 298.15 K, ±1.8 kJ/mol)

radical,anion,electron affinity (kJ/mol)
[C]#CC1COO1,[C-]#CC1COO1,343